## Conformers, calculated (isolated molecules, atoms numbered as in the SMILES, hydrogens last, ±0.1 kcal/mol)

### CCNc1cc(CO)nnc1NC(=O)[C@@H]1[C@H](CCO)CO[C@@H]1Br

conformer  shape                                                                                                                                                                                             energy above the lowest (kcal/mol)
1          C1-C2-N3-C4 -178°; C2-N3-C4-C5 -8°; C5-C6-C7-O8 41°; C6-C7-O8-H33 67°; N10-C11-N12-C13 135°; hydrogen bond N3-H···O14 1.88 Å; hydrogen bond N12-H···O21 2.08 Å; hydrogen bond O19-H···O14 1.95 Å  0.00
2          C1-C2-N3-C4 -177°; C2-N3-C4-C5 -9°; C5-C6-C7-O8 -174°; C6-C7-O8-H33 -6°; N10-C11-N12-C13 142°; hydrogen bond N3-H···O14 1.78 Å; hydrogen bond O8-H···N9 1.98 Å                                    1.13
3          C1-C2-N3-C4 -83°; C2-N3-C4-C5 6°; C5-C6-C7-O8 -179°; C6-C7-O8-H33 -2°; N10-C11-N12-C13 -139°; hydrogen bond N3-H···O14 1.79 Å; hydrogen bond O8-H···N9 1.97 Å                                     2.12
4          C1-C2-N3-C4 179°; C2-N3-C4-C5 9°; C5-C6-C7-O8 -35°; C6-C7-O8-H33 -68°; N10-C11-N12-C13 -132°; hydrogen bond N3-H···O14 1.95 Å                                                                     2.40
5          C1-C2-N3-C4 -177°; C2-N3-C4-C5 -9°; C5-C6-C7-O8 34°; C6-C7-O8-H33 68°; N10-C11-N12-C13 138°; hydrogen bond N3-H···O14 1.82 Å                                                                      3.57

### CCNc1cc(CO)nnc1NC(=O)[C@@H]1[C@H](CCO)CO[C@H]1Br

conformer  shape                                                                                                                                                                                               energy above the lowest (kcal/mol)
1          C1-C2-N3-C4 -176°; C2-N3-C4-C5 -9°; C5-C6-C7-O8 179°; C6-C7-O8-H33 1°; N10-C11-N12-C13 135°; hydrogen bond N3-H···O14 1.84 Å; hydrogen bond O8-H···N9 1.97 Å; hydrogen bond N12-H···O21 2.06 Å      0.00
2          C1-C2-N3-C4 177°; C2-N3-C4-C5 9°; C5-C6-C7-O8 -180°; C6-C7-O8-H33 0°; N10-C11-N12-C13 -136°; hydrogen bond N3-H···O14 1.83 Å; hydrogen bond O8-H···N9 1.98 Å; hydrogen bond N12-H···O21 2.09 Å      1.51
3          C1-C2-N3-C4 -73°; C2-N3-C4-C5 -10°; C5-C6-C7-O8 -34°; C6-C7-O8-H33 -71°; N10-C11-N12-C13 128°; hydrogen bond N3-H···O14 1.89 Å; hydrogen bond N12-H···O19 1.84 Å; hydrogen bond O19-H···N10 2.06 Å  2.03
4          C1-C2-N3-C4 177°; C2-N3-C4-C5 9°; C5-C6-C7-O8 180°; C6-C7-O8-H33 0°; N10-C11-N12-C13 -135°; hydrogen bond N3-H···O14 1.84 Å; hydrogen bond O8-H···N9 1.98 Å                                         3.37
5          C1-C2-N3-C4 -82°; C2-N3-C4-C5 6°; C5-C6-C7-O8 5°; C6-C7-O8-H33 -179°; N10-C11-N12-C13 -139°; hydrogen bond N3-H···O14 1.83 Å                                                                        4.89

### CCNc1cc(F)c(N)c(OC)c1NN

conformer  shape                                                                                              energy above the lowest (kcal/mol)
1          C1-C2-N3-C4 -172°; C2-N3-C4-C5 -17°; C6-C8-N9-H23 23°; C8-C10-O11-C12 -85°; C10-C13-N14-N15 -105°  0.00
2          C1-C2-N3-C4 -66°; C2-N3-C4-C5 -22°; C6-C8-N9-H23 -22°; C8-C10-O11-C12 81°; C10-C13-N14-N15 -102°   0.95
3          C1-C2-N3-C4 172°; C2-N3-C4-C5 18°; C6-C8-N9-H23 164°; C8-C10-O11-C12 97°; C10-C13-N14-N15 106°     1.54
4          C1-C2-N3-C4 -180°; C2-N3-C4-C5 95°; C6-C8-N9-H23 -163°; C8-C10-O11-C12 -114°; C10-C13-N14-N15 53°  3.13
5          C1-C2-N3-C4 63°; C2-N3-C4-C5 53°; C6-C8-N9-H23 -146°; C8-C10-O11-C12 83°; C10-C13-N14-N15 123°     3.23

### CCNc1cc(F)ccc1C(C)=O

conformer  shape                                                                                  energy above the lowest (kcal/mol)
1          C1-C2-N3-C4 -77°; C2-N3-C4-C5 -4°; C9-C10-C11-C12 0°; hydrogen bond N3-H···O13 1.82 Å  0.00
2          C1-C2-N3-C4 -173°; C2-N3-C4-C5 -12°; C9-C10-C11-C12 -152°                              7.79

### CCNc1cc(O)nnc1NN

conformer  shape                                                                                               energy above the lowest (kcal/mol)
1          C1-C2-N3-C4 -176°; C2-N3-C4-C5 -11°; C5-C6-O7-H20 179°; N9-C10-N11-N12 -5°; C10-N11-N12-H22 -19°    0.00
2          C1-C2-N3-C4 72°; C2-N3-C4-C5 12°; C5-C6-O7-H20 -179°; N9-C10-N11-N12 4°; C10-N11-N12-H22 20°        0.61
3          C1-C2-N3-C4 -172°; C2-N3-C4-C5 -114°; C5-C6-O7-H20 180°; N9-C10-N11-N12 -15°; C10-N11-N12-H22 -22°  4.33
4          C1-C2-N3-C4 69°; C2-N3-C4-C5 -115°; C5-C6-O7-H20 179°; N9-C10-N11-N12 -14°; C10-N11-N12-H22 92°     4.34

### CCNc1cc2ccc(NC)cc2nc1O

conformer  shape                                                                      energy above the lowest (kcal/mol)
1          C1-C2-N3-C4 174°; C2-N3-C4-C5 17°; C8-C9-N10-C11 167°; N14-C15-O16-H31 0°  0.00
2          C1-C2-N3-C4 66°; C2-N3-C4-C5 21°; C8-C9-N10-C11 167°; N14-C15-O16-H31 0°   0.57
3          C1-C2-N3-C4 174°; C2-N3-C4-C5 17°; C8-C9-N10-C11 24°; N14-C15-O16-H31 -1°  1.06
4          C1-C2-N3-C4 67°; C2-N3-C4-C5 20°; C8-C9-N10-C11 22°; N14-C15-O16-H31 0°    1.63